Calculated electron affinities of radicals (isolated molecules, 298.15 K, machine-learned potential, ±0.6 kcal/mol)

| radical | anion | electron affinity (kcal/mol) |
| --- | --- | --- |
| [CH2]C(=O)c1cccc(NCOC(C)=O)c1 | [CH2-]C(=O)c1cccc(NCOC(C)=O)c1 | 48.3 |
| [CH2]C(=O)OCNc1cccc(C(C)=O)c1 | [CH2-]C(=O)OCNc1cccc(C(C)=O)c1 | 51.7 |
| [CH2]C(=O)OCNc1cccc(C(F)(F)F)c1 | [CH2-]C(=O)OCNc1cccc(C(F)(F)F)c1 | 51.8 |
| CC(=O)OC[N]c1cccc(C(C)=O)c1 | CC(=O)OC[N-]c1cccc(C(C)=O)c1 | 55.8 |
| CC(=O)OC[N]c1cccc(C(F)(F)F)c1 | CC(=O)OC[N-]c1cccc(C(F)(F)F)c1 | 57.8 |